Relaxed molecules: calculated positions (Å); atoms in no particular order

atom	x (Å)	y (Å)	z (Å)
C1	0.375	-0.766	1.733
H2	3.114	0.972	-2.373
H3	-2.560	1.070	-0.088
C4	1.288	0.376	-3.331
C5	-1.711	1.651	3.711
O6	-0.580	-0.187	0.956
H7	0.515	-0.336	2.717
C8	1.069	-1.817	1.296
C9	2.124	-0.586	-1.284
C10	1.022	-1.438	-1.209
H11	1.787	-2.248	1.978
H12	-0.106	-2.886	-0.136
H13	-0.809	-2.015	-2.159
C14	0.881	-2.423	-0.069
C15	-1.919	1.006	2.565
H16	1.383	1.085	-4.140
H17	2.874	-0.619	-0.504
C18	-1.012	1.112	1.382
C19	0.057	-1.368	-2.211
H20	-2.399	1.569	4.540
C21	0.185	-0.469	-3.267
H22	-0.135	1.720	1.622
H23	-2.083	2.696	0.432
H24	-0.580	-0.420	-4.029
H25	-0.478	1.003	-1.144
C26	-1.707	1.707	0.173
O27	-0.830	1.870	-0.914
H28	-0.844	2.287	3.845
H29	1.609	-3.224	-0.203
C30	2.257	0.313	-2.334
H31	-2.785	0.364	2.444

Bonds of each atom but hydrogen, with their lengths:
C1: O6 1.361, H7 1.083, C8 1.333
C4: H16 1.080, C21 1.391, C30 1.392
C5: C15 1.331, H20 1.080, H28 1.084
O6: C1 1.361, C18 1.434
C8: C1 1.333, H11 1.080, C14 1.505
C9: C10 1.395, H17 1.083, C30 1.389
C10: C9 1.395, C14 1.513, C19 1.393
C14: C8 1.505, C10 1.513, H12 1.092, H29 1.091
C15: C5 1.331, C18 1.494, H31 1.085
C18: O6 1.434, C15 1.494, H22 1.094, C26 1.516
C19: C10 1.393, H13 1.082, C21 1.393
C21: C4 1.391, C19 1.393, H24 1.081
C26: H3 1.096, C18 1.516, H23 1.089, O27 1.406
O27: H25 0.964, C26 1.406
C30: H2 1.082, C4 1.392, C9 1.389

Double bonds: C1=C8, C5=C15
Aromatic bonds: C4:C21, C4:C30, C9:C10, C9:C30, C10:C19, C19:C21

SMILES: C=C[C@H](CO)O/C=C\Cc1ccccc1

Atoms in the order of the SMILES: C5, C15, C18, C26, O27, O6, C1, C8, C14, C10, C9, C30, C4, C21, C19

---

atom	x (Å)	y (Å)	z (Å)
C1	0.423	0.064	0.356
H2	1.918	1.589	0.483
H3	1.551	-1.047	-1.128
C4	-2.015	-0.328	0.427
H5	0.281	2.217	0.268
O6	-0.115	0.012	-2.463
C7	0.973	1.431	-0.035
C8	0.202	0.015	1.861
H9	-0.197	-0.947	2.179
O10	-2.302	-0.343	-2.069
C11	-1.028	-0.143	-1.697
H12	-0.475	0.799	2.195
H13	1.166	0.165	2.344
C14	1.364	-1.061	-0.058
N15	-2.941	-0.485	1.106
H16	-2.298	-0.330	-3.032
N17	-0.910	-0.139	-0.317
H18	0.945	-2.027	0.221
H19	2.312	-0.937	0.463
H20	1.145	1.498	-1.104

Bonds of each atom but hydrogen, with their lengths:
C1: C7 1.524, C8 1.522, C14 1.524, N17 1.507
C4: N15 1.159, N17 1.345
O6: C11 1.202
C7: C1 1.524, H2 1.089, H5 1.090, H20 1.085
C8: C1 1.522, H9 1.089, H12 1.088, H13 1.089
O10: C11 1.342, H16 0.963
C11: O6 1.202, O10 1.342, N17 1.385
C14: C1 1.524, H3 1.086, H18 1.089, H19 1.089
N15: C4 1.159
N17: C1 1.507, C4 1.345, C11 1.385

Double bond: O6=C11
Triple bond: C4#N15

SMILES: CC(C)(C)N(C#N)C(=O)O

Atoms in the order of the SMILES: C14, C1, C8, C7, N17, C4, N15, C11, O6, O10